Conformers (computed, isolated molecules, atoms numbered as in the SMILES, hydrogens last, from a machine-learned potential, ±0.1 kcal/mol)

**C[C@@H](CS[C@]12CCCN[C@H]1CSCC2)Oc1cccnc1**

conformer	shape	energy above the lowest (kcal/mol)
1	C1-C2-C3-S4 -164°; C2-C3-S4-C5 -85°; C3-S4-C5-C6 -32°; C1-C2-O15-C16 80°; C2-O15-C16-C17 1°	0.00
2	C1-C2-C3-S4 -81°; C2-C3-S4-C5 153°; C3-S4-C5-C6 -64°; C1-C2-O15-C16 163°; C2-O15-C16-C17 178°	0.54
3	C1-C2-C3-S4 43°; C2-C3-S4-C5 105°; C3-S4-C5-C6 51°; C1-C2-O15-C16 163°; C2-O15-C16-C17 -10°	0.58
4	C1-C2-C3-S4 178°; C2-C3-S4-C5 64°; C3-S4-C5-C6 -78°; C1-C2-O15-C16 82°; C2-O15-C16-C17 -1°	1.87
5	C1-C2-C3-S4 -176°; C2-C3-S4-C5 102°; C3-S4-C5-C6 63°; C1-C2-O15-C16 84°; C2-O15-C16-C17 -1°	2.65

**C[C@@H](CS[C@@H]1CCC[C@@H]2CCCC[C@H]2C1)c1nnns1**

conformer	shape	energy above the lowest (kcal/mol)
1	C1-C2-C3-S4 -175°; C2-C3-S4-C5 -87°; C3-S4-C5-C6 -62°; C1-C2-C16-N17 -57°; C8 on C9 equatorial; C15 on C14 equatorial	0.00
2	C1-C2-C3-S4 172°; C2-C3-S4-C5 53°; C3-S4-C5-C6 -177°; C1-C2-C16-N17 120°; C8 on C9 equatorial; C15 on C14 equatorial	1.35
3	C1-C2-C3-S4 -64°; C2-C3-S4-C5 -173°; C3-S4-C5-C6 -166°; C1-C2-C16-N17 116°; C8 on C9 equatorial; C15 on C14 equatorial	3.78
4	C1-C2-C3-S4 -172°; C2-C3-S4-C5 -178°; C3-S4-C5-C6 69°; C1-C2-C16-N17 -58°; C8 on C9 equatorial; C15 on C14 equatorial	3.88